**Calculated bond dissociation enthalpies of O=C1NC(O)C1OC(F)(F)F (isolated molecules, 298.15 K, some bonds left out, from a machine-learned potential, ±2 kJ/mol)**

{"bond": "C-O", "radicals_formed": "O=C1[CH]C(O)N1 + [O]C(F)(F)F", "bond_dissociation_enthalpy_kj_per_mol": 400}
{"bond": "C-H", "radicals_formed": "O=C1N[C](O)C1OC(F)(F)F + [H]", "bond_dissociation_enthalpy_kj_per_mol": 412}
{"bond": "C-H", "radicals_formed": "O=C1NC(O)[C]1OC(F)(F)F + [H]", "bond_dissociation_enthalpy_kj_per_mol": 414}
{"bond": "C-O", "radicals_formed": "O=C1N[CH]C1OC(F)(F)F + [OH]", "bond_dissociation_enthalpy_kj_per_mol": 417}
{"bond": "O-H", "radicals_formed": "[O]C1NC(=O)C1OC(F)(F)F + [H]", "bond_dissociation_enthalpy_kj_per_mol": 447}
{"bond": "N-H", "radicals_formed": "O=C1[N]C(O)C1OC(F)(F)F + [H]", "bond_dissociation_enthalpy_kj_per_mol": 474}
{"bond": "C-F", "radicals_formed": "O=C1NC(O)C1O[C](F)F + [F]", "bond_dissociation_enthalpy_kj_per_mol": 537}